Acidities of c1onc2c1CCN2 (calculated, gas phase, 298.15 K, ±0.5 kcal/mol)

ion formed: atom, deprotonation enthalpy (kcal/mol)
- c1onc2c1CC[N-]2: N, 361.7